# Heats of reaction, computed (gas phase, 298.15 K, from a machine-learned potential, ±3 kJ/mol)

reaction,type,reaction enthalpy (kJ/mol),Gibbs energy of reaction (kJ/mol)
COCC=CCN(C)C + C = CC=CCOC + CN(C)C,exchange of groups with methane,15.9,9.5
COCC=CCOC + C = C=CCOC + CCOC,exchange of groups with methane,15.0,5.8
COCC=CCOOC + Br = COCCC(Br)COOC,addition of hydrogen bromide to the C=C bond,-77.4,-31.3